**Heats of reaction, computed (gas phase, 298.15 K, ±0.04 eV)**

reaction: type, ΔH (eV)
NNc1nscc1C(NN)c1nncc(N)n1 + ClCl -> NNc1nsc(Cl)c1C(NN)c1nncc(N)n1 + Cl: chlorination of the aromatic ring, -1.189
NNc1nscc1C(NN)c1nncc(N)n1 + ClCl -> NNc1nscc1C(NN)c1nnc(Cl)c(N)n1 + Cl: chlorination of the aromatic ring, -1.326
NNc1nscc1C(NN)c1nncc(N)n1 + C -> Cc1nncc(N)n1 + NNCc1csnc1NN: exchange of groups with methane, 0.165
NNc1nscc1C(NN)c1nncc(N)n1 + O[N+](=O)[O-] -> NNc1nscc1C(NN)c1nnc([N+](=O)[O-])c(N)n1 + O: nitration of the aromatic ring with nitric acid, -1.076
NNc1nscc1C(NN)c1nncc(N)n1 + C -> Cc1csnc1NN + NNCc1nncc(N)n1: exchange of groups with methane, 0.199
NNc1nscc1C(NN)c1nncc(N)n1 + O[N+](=O)[O-] -> NNc1nsc([N+](=O)[O-])c1C(NN)c1nncc(N)n1 + O: nitration of the aromatic ring with nitric acid, -1.080
NNc1oc(F)nc1C(NN)OC=NO + ClCl -> NNc1oc(F)nc1C(Cl)(NN)OC=NO + Cl: chlorination of a saturated carbon, -1.142
NNc1oc(F)nc1C(NN)OC=NO + [H][H] -> NNc1oc(F)nc1C(NN)OCNO: hydrogenation of the C=N bond, -0.571
NNc1oc(F)nc1C(NN)OC=NO + C -> Cc1nc(F)oc1NN + NNCOC=NO: exchange of groups with methane, 0.247
NNc1sc2c([N+](=O)[O-])cc(S(N)(=O)=O)nc2c1Cl + ClCl -> NNc1sc2c([N+](=O)[O-])c(Cl)c(S(N)(=O)=O)nc2c1Cl + Cl: chlorination of the aromatic ring, -0.571
NNc1sc2c([N+](=O)[O-])cc(S(N)(=O)=O)nc2c1Cl + 3 [H][H] -> NNc1sc2c(N)cc(S(N)(=O)=O)nc2c1Cl + 2 O: reduction of the nitro group with hydrogen, -5.015
NNc1sc2c([N+](=O)[O-])cc(S(N)(=O)=O)nc2c1Cl + O[N+](=O)[O-] -> NNc1sc2c([N+](=O)[O-])c([N+](=O)[O-])c(S(N)(=O)=O)nc2c1Cl + O: nitration of the aromatic ring with nitric acid, -0.511
NS(=O)(=O)C(C=NO)Oc1ccccc1 + O[N+](=O)[O-] -> NS(=O)(=O)C(C=NO)Oc1ccccc1[N+](=O)[O-] + O: nitration of the aromatic ring with nitric acid, -1.139
NS(=O)(=O)C(C=NO)Oc1ccccc1 + ClCl -> NS(=O)(=O)C(Cl)(C=NO)Oc1ccccc1 + Cl: chlorination of a saturated carbon, -1.112
NS(=O)(=O)C(C=NO)Oc1ccccc1 + ClCl -> NS(=O)(=O)C(C=NO)Oc1ccc(Cl)cc1 + Cl: chlorination of the aromatic ring, -1.237
NS(=O)(=O)C(C=NO)Oc1ccccc1 + [H][H] -> NS(=O)(=O)C(CNO)Oc1ccccc1: hydrogenation of the C=N bond, -0.819
NS(=O)(=O)C(C=NO)Oc1ccccc1 + O[N+](=O)[O-] -> NS(=O)(=O)C(C=NO)Oc1cccc([N+](=O)[O-])c1 + O: nitration of the aromatic ring with nitric acid, -1.288
NS(=O)(=O)C(C=NO)Oc1ccccc1 + ClCl -> NS(=O)(=O)C(C=NO)Oc1ccccc1Cl + Cl: chlorination of the aromatic ring, -1.191
NS(=O)(=O)C(C=NO)Oc1ccccc1 + C -> C=NO + CC(Oc1ccccc1)S(N)(=O)=O: exchange of groups with methane, 0.081
NS(=O)(=O)C(C=NO)Oc1ccccc1 + C -> CC=NO + NS(=O)(=O)COc1ccccc1: exchange of groups with methane, 0.082